Computed conformers (isolated molecules, atoms numbered as in the SMILES, hydrogens last, ±0.4 kJ/mol):

**OC[C@@H]1C[C@@H]2O[C@@H](B(O)O)C[C@H]2CS1**

{"conformer": "1", "shape": "H15-O1-C2-C3 76°; O1-C2-C3-C4 -63°; O6-C7-B8-O9 2°; C7-B8-O9-H23 -3°; C7-B8-O10-H24 1°; C2 on C3 equatorial; O6 on C5 equatorial; C11 on C12 equatorial; hydrogen bond O9-H···O6 2.13 Å", "energy_above_the_lowest_kj_per_mol": 0.00}
{"conformer": "2", "shape": "H15-O1-C2-C3 53°; O1-C2-C3-C4 57°; O6-C7-B8-O9 -144°; C7-B8-O9-H23 -176°; C7-B8-O10-H24 179°; C2 on C3 equatorial; O6 on C5 equatorial; C11 on C12 equatorial", "energy_above_the_lowest_kj_per_mol": 13.73}
{"conformer": "3", "shape": "H15-O1-C2-C3 72°; O1-C2-C3-C4 -63°; O6-C7-B8-O9 38°; C7-B8-O9-H23 178°; C7-B8-O10-H24 -176°; C2 on C3 equatorial; O6 on C5 equatorial; C11 on C12 equatorial", "energy_above_the_lowest_kj_per_mol": 17.71}
{"conformer": "4", "shape": "H15-O1-C2-C3 -72°; O1-C2-C3-C4 -61°; O6-C7-B8-O9 42°; C7-B8-O9-H23 180°; C7-B8-O10-H24 -176°; C2 on C3 equatorial; O6 on C5 equatorial; C11 on C12 equatorial", "energy_above_the_lowest_kj_per_mol": 18.55}
{"conformer": "5", "shape": "H15-O1-C2-C3 -73°; O1-C2-C3-C4 -61°; O6-C7-B8-O9 66°; C7-B8-O9-H23 -176°; C7-B8-O10-H24 180°; C2 on C3 equatorial; O6 on C5 equatorial; C11 on C12 equatorial", "energy_above_the_lowest_kj_per_mol": 18.76}

**OC[C@@H]1C[C@@H]2O[C@H](B(O)O)C[C@@H]2CS1**

{"conformer": "1", "shape": "H15-O1-C2-C3 59°; O1-C2-C3-C4 64°; O6-C7-B8-O9 175°; C7-B8-O9-H23 178°; C7-B8-O10-H24 3°; hydrogen bond O10-H···O6 2.16 Å", "energy_above_the_lowest_kj_per_mol": 0.00}
{"conformer": "2", "shape": "H15-O1-C2-C3 -63°; O1-C2-C3-C4 -179°; O6-C7-B8-O9 177°; C7-B8-O9-H23 178°; C7-B8-O10-H24 2°; hydrogen bond O10-H···O6 2.15 Å", "energy_above_the_lowest_kj_per_mol": 2.60}
{"conformer": "3", "shape": "H15-O1-C2-C3 -53°; O1-C2-C3-C4 -173°; O6-C7-B8-O9 -2°; C7-B8-O9-H23 3°; C7-B8-O10-H24 179°; C2 on C3 equatorial; O6 on C5 equatorial; C11 on C12 axial; hydrogen bond O9-H···O6 2.14 Å", "energy_above_the_lowest_kj_per_mol": 4.92}
{"conformer": "4", "shape": "H15-O1-C2-C3 -176°; O1-C2-C3-C4 -61°; O6-C7-B8-O9 -7°; C7-B8-O9-H23 3°; C7-B8-O10-H24 -2°; hydrogen bond O9-H···O6 2.14 Å", "energy_above_the_lowest_kj_per_mol": 19.57}
{"conformer": "5", "shape": "H15-O1-C2-C3 -75°; O1-C2-C3-C4 -64°; O6-C7-B8-O9 173°; C7-B8-O9-H23 -3°; C7-B8-O10-H24 3°; hydrogen bond O10-H···O6 2.17 Å", "energy_above_the_lowest_kj_per_mol": 19.58}

**OC[C@@H]1C[C@H]2O[C@@H](B(O)O)C[C@@H]2CS1**

{"conformer": "1", "shape": "H15-O1-C2-C3 68°; O1-C2-C3-C4 78°; O6-C7-B8-O9 4°; C7-B8-O9-H23 -1°; C7-B8-O10-H24 -179°; C2 on C3 axial; O6 on C5 equatorial; C11 on C12 equatorial; hydrogen bond O9-H···O6 2.12 Å", "energy_above_the_lowest_kj_per_mol": 0.00}
{"conformer": "2", "shape": "H15-O1-C2-C3 -54°; O1-C2-C3-C4 -169°; O6-C7-B8-O9 4°; C7-B8-O9-H23 -2°; C7-B8-O10-H24 2°; hydrogen bond O9-H···O6 2.13 Å", "energy_above_the_lowest_kj_per_mol": 25.25}
{"conformer": "3", "shape": "H15-O1-C2-C3 -54°; O1-C2-C3-C4 -169°; O6-C7-B8-O9 -175°; C7-B8-O9-H23 3°; C7-B8-O10-H24 -3°; hydrogen bond O10-H···O6 2.13 Å", "energy_above_the_lowest_kj_per_mol": 25.37}
{"conformer": "4", "shape": "H15-O1-C2-C3 -179°; O1-C2-C3-C4 -59°; O6-C7-B8-O9 -176°; C7-B8-O9-H23 2°; C7-B8-O10-H24 -2°; hydrogen bond O10-H···O6 2.12 Å", "energy_above_the_lowest_kj_per_mol": 31.21}
{"conformer": "5", "shape": "H15-O1-C2-C3 -171°; O1-C2-C3-C4 -167°; O6-C7-B8-O9 84°; C7-B8-O9-H23 -176°; C7-B8-O10-H24 176°", "energy_above_the_lowest_kj_per_mol": 56.19}